Reaction thermochemistry, calculated (isolated molecules, 298.15 K, ±3 kJ/mol)

reaction: type; heat of reaction (kJ/mol); Gibbs energy of reaction (kJ/mol); log10 K
- C[Si](C)(C)C=CCl + [H][H] → C[Si](C)(C)CCCl: hydrogenation of the C=C bond; -121; -87; 15.3
- C[Si](C)(C)C=CCl + C=CC=C → C[Si](C)(C)C1CC=CCC1Cl: Diels-Alder reaction with 1,3-butadiene; -162; -98; 17.2
- C[Si](C)(C)C=CN + BrBr → C[Si](C)(C)C(Br)C(N)Br: addition of bromine to the C=C bond; -114; -65; 11.4
- C[Si](C)(C)C=CN + ClCl → C[Si](C)(C=CN)CCl + Cl: chlorination of a saturated carbon; -109; -107; 18.7
- C[Si](C)(C)C=Cc1ccccc1 + ClCl → C[Si](C)(C)C=Cc1ccccc1Cl + Cl: chlorination of the aromatic ring; -121; -117; 20.6
- C[Si](C)(C)C=Cc1ccccc1 + O[N+](=O)[O-] → C[Si](C)(C)C=Cc1cccc([N+](=O)[O-])c1 + O: nitration of the aromatic ring with nitric acid; -128; -122; 21.3